# Calculated conformers (isolated molecules, atoms numbered as in the SMILES, hydrogens last, from a machine-learned potential, ±0.1 kcal/mol)

## O=CCC(=O)NO

| conformer | shape | relative energy (kcal/mol) |
| --- | --- | --- |
| 1 | O1-C2-C3-C4 9°; C2-C3-C4-O5 157°; C3-C4-N6-O7 175°; C4-N6-O7-H12 4°; hydrogen bond N6-H···O1 2.00 Å; hydrogen bond O7-H···O5 1.97 Å | 0.00 |
| 2 | O1-C2-C3-C4 48°; C2-C3-C4-O5 113°; C3-C4-N6-O7 -21°; C4-N6-O7-H12 86°; hydrogen bond O7-H···O1 1.97 Å | 1.94 |
| 3 | O1-C2-C3-C4 136°; C2-C3-C4-O5 56°; C3-C4-N6-O7 172°; C4-N6-O7-H12 4°; hydrogen bond O7-H···O5 1.96 Å | 1.96 |
| 4 | O1-C2-C3-C4 149°; C2-C3-C4-O5 -40°; C3-C4-N6-O7 -174°; C4-N6-O7-H12 -4°; hydrogen bond O7-H···O5 1.96 Å | 3.27 |

## CC(=O)OCC(=O)O

| conformer | shape | relative energy (kcal/mol) |
| --- | --- | --- |
| 1 | C1-C2-O4-C5 -176°; C2-O4-C5-C6 73°; O4-C5-C6-O7 6°; C5-C6-O8-H14 -179° | 0.00 |
| 2 | C1-C2-O4-C5 -179°; C2-O4-C5-C6 70°; O4-C5-C6-O7 -168°; C5-C6-O8-H14 180° | 0.89 |
| 3 | C1-C2-O4-C5 -180°; C2-O4-C5-C6 -180°; O4-C5-C6-O7 0°; C5-C6-O8-H14 180° | 1.90 |
| 4 | C1-C2-O4-C5 -173°; C2-O4-C5-C6 -83°; O4-C5-C6-O7 -119°; C5-C6-O8-H14 2°; hydrogen bond O8-H···O3 1.82 Å | 2.41 |
| 5 | C1-C2-O4-C5 -180°; C2-O4-C5-C6 -167°; O4-C5-C6-O7 -158°; C5-C6-O8-H14 178° | 2.57 |

## CS(=O)(=O)CC(=O)O

| conformer | shape | relative energy (kcal/mol) |
| --- | --- | --- |
| 1 | C1-S2-C5-C6 70°; S2-C5-C6-O7 -69°; C5-C6-O8-H14 -178° | 0.00 |
| 2 | C1-S2-C5-C6 -62°; S2-C5-C6-O7 138°; C5-C6-O8-H14 8°; hydrogen bond O8-H···O4 1.85 Å | 0.64 |
| 3 | C1-S2-C5-C6 79°; S2-C5-C6-O7 114°; C5-C6-O8-H14 179° | 1.29 |
| 4 | C1-S2-C5-C6 -170°; S2-C5-C6-O7 -143°; C5-C6-O8-H14 -8°; hydrogen bond O8-H···O4 1.84 Å | 2.56 |
| 5 | C1-S2-C5-C6 180°; S2-C5-C6-O7 1°; C5-C6-O8-H14 -180° | 4.85 |

## C[S@@](=O)CC(=O)O

| conformer | shape | relative energy (kcal/mol) |
| --- | --- | --- |
| 1 | C1-S2-C4-C5 -58°; S2-C4-C5-O6 140°; C4-C5-O7-H13 9°; hydrogen bond O7-H···O3 1.72 Å | 0.00 |
| 2 | C1-S2-C4-C5 -168°; S2-C4-C5-O6 -139°; C4-C5-O7-H13 -8°; hydrogen bond O7-H···O3 1.78 Å | 2.22 |
| 3 | C1-S2-C4-C5 77°; S2-C4-C5-O6 -74°; C4-C5-O7-H13 -178° | 2.84 |
| 4 | C1-S2-C4-C5 -67°; S2-C4-C5-O6 80°; C4-C5-O7-H13 176° | 2.86 |
| 5 | C1-S2-C4-C5 -172°; S2-C4-C5-O6 126°; C4-C5-O7-H13 179° | 4.23 |

## C[Si](C)(C)CC(=O)O

| conformer | shape | relative energy (kcal/mol) |
| --- | --- | --- |
| 1 | C1-Si2-C5-C6 174°; Si2-C5-C6-O7 81°; C5-C6-O8-H20 177° | 0.00 |
| 2 | C1-Si2-C5-C6 -61°; Si2-C5-C6-O7 -1°; C5-C6-O8-H20 0° | 6.29 |

## N#Cc1ccc(CC(=O)O)cc1

| conformer | shape | relative energy (kcal/mol) |
| --- | --- | --- |
| 1 | C5-C6-C7-C8 111°; C6-C7-C8-O9 90°; C7-C8-O10-H17 177° | 0.00 |
| 2 | C5-C6-C7-C8 -101°; C6-C7-C8-O9 -93°; C7-C8-O10-H17 -177° | 0.00 |
| 3 | C5-C6-C7-C8 90°; C6-C7-C8-O9 -1°; C7-C8-O10-H17 180° | 0.22 |
| 4 | C5-C6-C7-C8 95°; C6-C7-C8-O9 157°; C7-C8-O10-H17 6° | 4.46 |
| 5 | C5-C6-C7-C8 90°; C6-C7-C8-O9 1°; C7-C8-O10-H17 0° | 5.58 |